## Bond lengths and angles, computed (isolated molecules, atoms numbered as in the SMILES, hydrogens last)

### C=CC/C(=C\C(=O)OC)C1CC1

bond,length (Å)
C1=C2,1.332
C2-C3,1.502
C3-C4,1.510
C4=C5,1.343
C5-C6,1.471
C6=O7,1.210
C6-O8,1.349
O8-C9,1.429
C4-C10,1.483
C10-C11,1.512
C11-C12,1.503
C12-C10,1.496

angle,value (degrees)
C1-C2-C3,124.2
C2-C3-C4,110.2
C3-C4-C5,124.6
C3-C4-C10,113.6
C5-C4-C10,121.7
C4-C5-C6,124.8
C5-C6-O7,127.4
C5-C6-O8,110.0
O7-C6-O8,122.5
C6-O8-C9,114.3
C4-C10-C11,118.7
C4-C10-C12,123.6
C11-C10-C12,59.9
C10-C11-C12,59.5

### C[C@@H](OCc1cnccn1)C(F)F

bond,length (Å)
C1-C2,1.513
C2-O3,1.413
O3-C4,1.415
C4-C5,1.501
C5:C6,1.393
C6:N7,1.334
N7:C8,1.332
C8:C9,1.390
C9:N10,1.331
C2-C11,1.516
C11-F12,1.359
C11-F13,1.358
N10:C5,1.334

angle,value (degrees)
C1-C2-O3,107.6
C1-C2-C11,110.6
O3-C2-C11,109.7
C2-O3-C4,115.6
O3-C4-C5,109.2
C4-C5-C6,123.1
C4-C5-N10,115.3
C6-C5-N10,121.6
C5-C6-N7,122.0
C6-N7-C8,116.2
N7-C8-C9,121.9
C8-C9-N10,122.0
C9-N10-C5,116.3
C2-C11-F12,110.5

### CC(C)(C)c1ccccc1CNC(=O)c1nccnn1

bond,length (Å)
C1-C2,1.536
C2-C3,1.536
C2-C4,1.532
C2-C5,1.535
C5:C6,1.400
C6:C7,1.390
C7:C8,1.385
C8:C9,1.387
C9:C10,1.397
C10-C11,1.510
C11-N12,1.453
N12-C13,1.346
C13=O14,1.216
C13-C15,1.518
C15:N16,1.338
N16:C17,1.320
C17:C18,1.396
C18:N19,1.326
N19:N20,1.331
C10:C5,1.412
N20:C15,1.331

angle,value (degrees)
C1-C2-C3,110.7
C1-C2-C4,106.4
C1-C2-C5,109.9
C3-C2-C4,106.3
C3-C2-C5,111.6
C4-C2-C5,111.7
C2-C5-C6,119.5
C2-C5-C10,123.7
C6-C5-C10,116.8
C5-C6-C7,122.9
C6-C7-C8,119.9
C7-C8-C9,118.4
C8-C9-C10,122.3
C9-C10-C11,114.5

### CC(C)CCCc1ccncc1

bond,length (Å)
C1-C2,1.524
C2-C3,1.524
C2-C4,1.527
C4-C5,1.523
C5-C6,1.532
C6-C7,1.502
C7:C8,1.394
C8:C9,1.388
C9:N10,1.337
N10:C11,1.334
C11:C12,1.390
C12:C7,1.391

angle,value (degrees)
C1-C2-C3,110.2
C1-C2-C4,112.1
C3-C2-C4,110.1
C2-C4-C5,114.3
C4-C5-C6,112.9
C5-C6-C7,112.4
C6-C7-C8,121.1
C6-C7-C12,122.1
C8-C7-C12,116.8
C7-C8-C9,119.5
C8-C9-N10,123.9
C9-N10-C11,116.4
N10-C11-C12,123.9
C11-C12-C7,119.5

### c1cc(C2CC2)ccc1C1CCC1

bond,length (Å)
C1:C2,1.391
C2:C3,1.393
C3-C4,1.483
C4-C5,1.508
C5-C6,1.497
C3:C7,1.398
C7:C8,1.387
C8:C9,1.397
C9-C10,1.496
C10-C11,1.550
C11-C12,1.543
C12-C13,1.543
C9:C1,1.392
C13-C10,1.550
C6-C4,1.508

angle,value (degrees)
C2-C1-C9,121.2
C1-C2-C3,121.0
C2-C3-C4,119.9
C2-C3-C7,117.8
C4-C3-C7,122.3
C3-C4-C5,120.6
C3-C4-C6,120.6
C5-C4-C6,59.5
C4-C5-C6,60.2
C5-C6-C4,60.2
C3-C7-C8,121.0
C7-C8-C9,121.2
C8-C9-C10,121.4
C8-C9-C1,117.7

### N#Cc1ccc(C/C(=N\O)C(F)(F)F)cc1

bond,length (Å)
N1#C2,1.158
C2-C3,1.434
C3:C4,1.396
C4:C5,1.386
C5:C6,1.396
C6-C7,1.512
C7-C8,1.504
C8=N9,1.274
N9-O10,1.390
C8-C11,1.508
C11-F12,1.340
C11-F13,1.320
C11-F14,1.342
C6:C15,1.393
C15:C16,1.387
C16:C3,1.395

angle,value (degrees)
N1-C2-C3,179.8
C2-C3-C4,119.9
C2-C3-C16,120.0
C4-C3-C16,120.1
C3-C4-C5,119.8
C4-C5-C6,120.5
C5-C6-C7,120.4
C5-C6-C15,119.2
C7-C6-C15,120.4
C6-C7-C8,112.7
C7-C8-N9,127.3
C7-C8-C11,117.6
N9-C8-C11,115.0
C8-N9-O10,111.8